Conformers, computed (isolated molecules, atoms numbered as in the SMILES, hydrogens last, ±0.004 eV)

**CN(CC(=O)O)C(=O)CC1CC1**

conformer	shape	energy above the lowest (eV)
1	C1-N2-C3-C4 92°; N2-C3-C4-O5 -115°; C3-C4-O6-H18 0°; C1-N2-C7-O8 -167°; N2-C7-C9-C10 -93°; hydrogen bond O6-H···O8 1.76 Å	0.000
2	C1-N2-C3-C4 -92°; N2-C3-C4-O5 114°; C3-C4-O6-H18 2°; C1-N2-C7-O8 168°; N2-C7-C9-C10 -168°; hydrogen bond O6-H···O8 1.76 Å	0.007
3	C1-N2-C3-C4 81°; N2-C3-C4-O5 -9°; C3-C4-O6-H18 179°; C1-N2-C7-O8 -165°; N2-C7-C9-C10 -84°	0.023
4	C1-N2-C3-C4 -78°; N2-C3-C4-O5 4°; C3-C4-O6-H18 180°; C1-N2-C7-O8 166°; N2-C7-C9-C10 83°	0.024
5	C1-N2-C3-C4 -78°; N2-C3-C4-O5 5°; C3-C4-O6-H18 180°; C1-N2-C7-O8 164°; N2-C7-C9-C10 -172°	0.024

**CN(CC(=O)O)C(=O)CCCO**

conformer	shape	energy above the lowest (eV)
1	C1-N2-C3-C4 -80°; N2-C3-C4-O5 5°; C3-C4-O6-H18 -180°; C1-N2-C7-O8 166°; N2-C7-C9-C10 -176°; hydrogen bond O12-H···O8 1.99 Å	0.000
2	C1-N2-C3-C4 -76°; N2-C3-C4-O5 5°; C3-C4-O6-H18 -180°; C1-N2-C7-O8 167°; N2-C7-C9-C10 -175°; hydrogen bond O12-H···O8 1.97 Å	0.030
3	C1-N2-C3-C4 -62°; N2-C3-C4-O5 139°; C3-C4-O6-H18 -5°; C1-N2-C7-O8 -178°; N2-C7-C9-C10 135°; hydrogen bond O6-H···O12 1.85 Å; hydrogen bond O12-H···O8 2.18 Å	0.042
4	C1-N2-C3-C4 97°; N2-C3-C4-O5 -11°; C3-C4-O6-H18 180°; C1-N2-C7-O8 -166°; N2-C7-C9-C10 -78°; hydrogen bond O12-H···O5 1.88 Å	0.062
5	C1-N2-C3-C4 -81°; N2-C3-C4-O5 172°; C3-C4-O6-H18 -179°; C1-N2-C7-O8 -5°; N2-C7-C9-C10 178°; hydrogen bond O12-H···O8 1.99 Å	0.098

**CN(CC(=O)O)C(=O)CO**

conformer	shape	energy above the lowest (eV)
1	C1-N2-C3-C4 -78°; N2-C3-C4-O5 4°; C3-C4-O6-H16 180°; C1-N2-C7-O8 167°; N2-C7-C9-O10 -177°; hydrogen bond O10-H···O8 1.96 Å	0.000
2	C1-N2-C3-C4 -95°; N2-C3-C4-O5 115°; C3-C4-O6-H16 0°; C1-N2-C7-O8 172°; N2-C7-C9-O10 -175°; hydrogen bond O6-H···O8 1.81 Å; hydrogen bond O10-H···O8 1.97 Å	0.048
3	C1-N2-C3-C4 -78°; N2-C3-C4-O5 -7°; C3-C4-O6-H16 179°; C1-N2-C7-O8 -9°; N2-C7-C9-O10 178°; hydrogen bond O10-H···O8 1.95 Å	0.051
4	C1-N2-C3-C4 79°; N2-C3-C4-O5 -171°; C3-C4-O6-H16 178°; C1-N2-C7-O8 7°; N2-C7-C9-O10 -179°; hydrogen bond O10-H···O8 1.95 Å	0.095

**CN(CC(=O)O)C(=O)CS(C)(=O)=O**

conformer	shape	energy above the lowest (eV)
1	C1-N2-C3-C4 -88°; N2-C3-C4-O5 2°; C3-C4-O6-H19 180°; C1-N2-C7-O8 167°; N2-C7-C9-S10 87°	0.000
2	C1-N2-C3-C4 -71°; N2-C3-C4-O5 -5°; C3-C4-O6-H19 176°; C1-N2-C7-O8 -2°; N2-C7-C9-S10 -88°	0.021
3	C1-N2-C3-C4 -87°; N2-C3-C4-O5 -14°; C3-C4-O6-H19 178°; C1-N2-C7-O8 -9°; N2-C7-C9-S10 90°	0.033
4	C1-N2-C3-C4 -82°; N2-C3-C4-O5 173°; C3-C4-O6-H19 179°; C1-N2-C7-O8 167°; N2-C7-C9-S10 90°	0.081
5	C1-N2-C3-C4 -68°; N2-C3-C4-O5 170°; C3-C4-O6-H19 -177°; C1-N2-C7-O8 1°; N2-C7-C9-S10 -90°	0.121

**CN(CC(=O)O)C(=O)C[N+](=O)[O-]**

conformer	shape	energy above the lowest (eV)
1	C1-N2-C3-C4 -78°; N2-C3-C4-O5 5°; C3-C4-O6-H18 180°; C1-N2-C7-O8 165°; N2-C7-C9-N10 -174°	0.000
2	C1-N2-C3-C4 -99°; N2-C3-C4-O5 114°; C3-C4-O6-H18 1°; C1-N2-C7-O8 174°; N2-C7-C9-N10 -54°; hydrogen bond O6-H···O8 1.80 Å	0.005
3	C1-N2-C3-C4 82°; N2-C3-C4-O5 -4°; C3-C4-O6-H18 -179°; C1-N2-C7-O8 -168°; N2-C7-C9-N10 86°	0.008
4	C1-N2-C3-C4 -87°; N2-C3-C4-O5 -19°; C3-C4-O6-H18 177°; C1-N2-C7-O8 -8°; N2-C7-C9-N10 88°	0.024
5	C1-N2-C3-C4 81°; N2-C3-C4-O5 179°; C3-C4-O6-H18 178°; C1-N2-C7-O8 -167°; N2-C7-C9-N10 178°	0.068

**CN(CC(C)(C)C)C(=O)CC#N**

conformer	shape	energy above the lowest (eV)
1	C1-N2-C3-C4 -86°; N2-C3-C4-C5 -57°; C1-N2-C8-O9 -176°; N2-C8-C10-C11 63°	0.000
2	C1-N2-C3-C4 -98°; N2-C3-C4-C5 59°; C1-N2-C8-O9 -171°; N2-C8-C10-C11 -67°	0.005
3	C1-N2-C3-C4 -88°; N2-C3-C4-C5 61°; C1-N2-C8-O9 -177°; N2-C8-C10-C11 -74°	0.019
4	C1-N2-C3-C4 83°; N2-C3-C4-C5 -59°; C1-N2-C8-O9 -6°; N2-C8-C10-C11 -69°	0.025
5	C1-N2-C3-C4 -97°; N2-C3-C4-C5 179°; C1-N2-C8-O9 -170°; N2-C8-C10-C11 -178°	0.080